Electron affinities of radicals (computed, isolated molecules, 298.15 K, ±0.5 kcal/mol)

radical: anion; electron affinity (kcal/mol)
FC1CCC2CCC[N]C2C1: FC1CCC2CCC[N-]C2C1; 25.3